Heats of reaction, calculated (isolated molecules, 298.15 K, ±0.03 eV)

reaction,reaction enthalpy (eV),ΔG (eV)
CCC(C)Oc1ccccc1 + C = CCC + CCOc1ccccc1,0.257,0.170